**Reaction energies (computed, isolated molecules, 298.15 K, from a machine-learned potential, ±3 kJ/mol)**

| reaction | type | heat of reaction (kJ/mol) | ΔG (kJ/mol) |
| --- | --- | --- | --- |
| O=C(O)c1cc(CO)ccn1 ⇌ O=Cc1ccnc(C(=O)O)c1 + [H][H] | reverse of the hydrogenation of the C=O bond | 72 | 37 |
| NCC1CC(C(Br)CBr)OC1=O ⇌ C=CC1CC(CN)C(=O)O1 + BrBr | reverse of the addition of bromine to the C=C bond | 120 | 70 |
| CCCC(=O)Oc1ccccc1Cl + Cl ⇌ CCCC(=O)Oc1ccccc1 + ClCl | reverse of the chlorination of the aromatic ring | 120 | 117 |
| Cc1cc(Cl)cc(C=CCCl)c1 + Cl ⇌ Cc1cccc(C=CCCl)c1 + ClCl | reverse of the chlorination of the aromatic ring | 123 | 121 |
| CC(=O)OCC(=O)OCc1ccnc([N+](=O)[O-])c1 + O ⇌ CC(=O)OCC(=O)OCc1ccncc1 + O[N+](=O)[O-] | reverse of the nitration of the aromatic ring with nitric acid | 119 | 112 |
| C=CCC(Br)Cc1ccc(OC)cc1 ⇌ C=CC=CCc1ccc(OC)cc1 + Br | reverse of the addition of hydrogen bromide to the C=C bond | 59 | 12 |
| C=Cc1c[nH]c2cc(Cl)c(Cl)cc12 + Cl ⇌ C=Cc1c[nH]c2cc(Cl)ccc12 + ClCl | reverse of the chlorination of the aromatic ring | 112 | 110 |
| COC(=O)CC(CC(O)c1ccncc1)=NO + O ⇌ COC(=O)CC(=O)CC(O)c1ccncc1 + NO | reverse of the oxime formation | 46 | 39 |
| Cc1nccc(COC2(N)CCCN2)c1Cl + Cl ⇌ Cc1cc(COC2(N)CCCN2)ccn1 + ClCl | reverse of the chlorination of the aromatic ring | 122 | 119 |
| C=CC1NC1c1ccc(F)cc1 ⇌ C#CC1NC1c1ccc(F)cc1 + [H][H] | reverse of the hydrogenation of the C#C bond to C=C | 173 | 135 |